Computed heats of reaction (isolated molecules, 298.15 K, from a machine-learned potential, ±0.6 kcal/mol)

reaction	reaction enthalpy (kcal/mol)	ΔG (kcal/mol)
SCSc1nnsn1 + OO → O=S(CS)c1nnsn1 + O	-43.3	-42.1
SCSc1nnsn1 + ClCl → SC(Cl)Sc1nnsn1 + Cl	-23.9	-23.5